Calculated bonds broken and formed (gas phase, 298.15 K, bond dissociation enthalpies in kcal/mol, ±0.5 kcal/mol):

COCC=CC(F)(F)F + methane, C -> ethane, CC + OCC=CC(F)(F)F; broken C-O in COCC=CC(F)(F)F 84.6, C-H in methane, C 104.7; formed C-C in ethane, CC 90.0, O-H in OCC=CC(F)(F)F 105.7; ΔH 189.3 - 195.7 = -6.4 kcal/mol